## Conformers, computed (gas phase, atoms numbered as in the SMILES, hydrogens last, ±0.4 kJ/mol)

### C#CC[C@@H](c1ccccc1)S(C)(=O)=O

conformer: shape | ΔE (kJ/mol)
1: C2-C3-C4-C5 63°; C3-C4-C5-C6 57°; C3-C4-S11-C12 -176° | 0.0
2: C2-C3-C4-C5 60°; C3-C4-C5-C6 -159°; C3-C4-S11-C12 -78° | 5.8
3: C2-C3-C4-C5 -70°; C3-C4-C5-C6 -159°; C3-C4-S11-C12 -85° | 7.6
4: C2-C3-C4-C5 157°; C3-C4-C5-C6 47°; C3-C4-S11-C12 65° | 9.1
5: C2-C3-C4-C5 161°; C3-C4-C5-C6 54°; C3-C4-S11-C12 -170° | 11.0

### C=C(C)[C@@H](B(O)O)c1ccccc1

1: C1-C2-C4-B5 100°; C2-C4-B5-O6 152°; C4-B5-O6-H20 -5°; C4-B5-O7-H21 3°; C2-C4-C8-C9 -83° | 0.0
2: C1-C2-C4-B5 113°; C2-C4-B5-O6 -28°; C4-B5-O6-H20 -176°; C4-B5-O7-H21 -6°; C2-C4-C8-C9 -85° | 1.7
3: C1-C2-C4-B5 -24°; C2-C4-B5-O6 139°; C4-B5-O6-H20 -4°; C4-B5-O7-H21 7°; C2-C4-C8-C9 -51° | 2.3
4: C1-C2-C4-B5 129°; C2-C4-B5-O6 113°; C4-B5-O6-H20 4°; C4-B5-O7-H21 178°; C2-C4-C8-C9 -178° | 3.7

### C=C(C)[C@@H](C#CC)c1ccccc1

1: C1-C2-C4-C5 118°; C2-C4-C8-C9 64° | 0.0
2: C1-C2-C4-C5 -7°; C2-C4-C8-C9 -62° | 1.3
3: C1-C2-C4-C5 -121°; C2-C4-C8-C9 85° | 3.2